Calculated reaction energies (isolated molecules, 298.15 K, ±0.5 to 1 kcal/mol)

| reaction | type | reaction enthalpy (kcal/mol) |
| --- | --- | --- |
| CNC(=O)c1cccc2ccc(N)cc12 + O ⇌ Nc1ccc2cccc(C(=O)O)c2c1 + CN | reverse of the condensation of the acid with methylamine | 6.3 |
| Nc1cc2c(C(=O)O)cccc2cc1[N+](=O)[O-] + O ⇌ Nc1ccc2cccc(C(=O)O)c2c1 + O[N+](=O)[O-] | reverse of the nitration of the aromatic ring with nitric acid | 30.2 |
| CCCC(N)CS(C)=O ⇌ CS(=O)CC(N)C1CC1 + [H][H] | reverse of the opening of the three-membered ring with hydrogen | 34.4 |
| CC(C)C(N)CS(C)=O ⇌ CS(=O)CC(N)C1CC1 + [H][H] | reverse of the opening of the three-membered ring with hydrogen | 36.3 |
| C=C1C2CCCC12 + Cl ⇌ ClCC1C2CCCC12 | reverse of the loss of hydrogen chloride | -24.3 |
| ClCC1C2CCC(Cl)C12 + Cl ⇌ ClCC1C2CCCC12 + ClCl | reverse of the chlorination of a saturated carbon | 31.6 |
| Cc1ccc(OS(=O)(=O)O)cc1Cl + Cl ⇌ Cc1ccc(OS(=O)(=O)O)cc1 + ClCl | reverse of the chlorination of the aromatic ring | 29.2 |
| Cc1ccc(OS(=O)(=O)O)c(Cl)c1 + Cl ⇌ Cc1ccc(OS(=O)(=O)O)cc1 + ClCl | reverse of the chlorination of the aromatic ring | 28.1 |
| [SiH3]CC(Cl)C=Nc1ccccc1 ⇌ [SiH3]C=CC=Nc1ccccc1 + Cl | reverse of the addition of hydrogen chloride to the C=C bond | 10.9 |
| O=[N+]([O-])c1cccc(N=CC=C[SiH3])c1 + O ⇌ [SiH3]C=CC=Nc1ccccc1 + O[N+](=O)[O-] | reverse of the nitration of the aromatic ring with nitric acid | 30.5 |
| CC#N + CNC(=O)NC[N+](=O)[O-] ⇌ N#CCNC(=O)NC[N+](=O)[O-] + C | reverse of the exchange of groups with methane | 1.7 |
| N#CCN + O=C(O)NC[N+](=O)[O-] ⇌ N#CCNC(=O)NC[N+](=O)[O-] + O | reverse of the hydrolysis of the C(=O)-N bond | -1.7 |
| O=[N+]([O-])CC=C(O)C[N+](=O)[O-] ⇌ O=[N+]([O-])C=C=CC[N+](=O)[O-] + O | reverse of the addition of water to the C=C bond | 31.9 |
| O=[N+]([O-])C=C(Cl)CC[N+](=O)[O-] ⇌ O=[N+]([O-])C=C=CC[N+](=O)[O-] + Cl | reverse of the addition of hydrogen chloride to the C=C bond | 26.6 |
| C=C + Cc1cccc(CO)n1 ⇌ C=Cc1cccc(CO)n1 + C | reverse of the exchange of groups with methane | -6.6 |
| CC(Br)c1cccc(CO)n1 ⇌ C=Cc1cccc(CO)n1 + Br | reverse of the addition of hydrogen bromide to the C=C bond | 15.8 |
| O=C(Cc1ccc([N+](=O)[O-])c(Cl)c1)OP(=O)(O)O + Cl ⇌ O=C(Cc1ccc([N+](=O)[O-])cc1)OP(=O)(O)O + ClCl | reverse of the chlorination of the aromatic ring | 21.6 |
| O=C(Cc1ccc([N+](=O)[O-])c([N+](=O)[O-])c1)OP(=O)(O)O + O ⇌ O=C(Cc1ccc([N+](=O)[O-])cc1)OP(=O)(O)O + O[N+](=O)[O-] | reverse of the nitration of the aromatic ring with nitric acid | 18.2 |
| CC(C)=[N+]=[N-] + FC(F)F ⇌ CC(=[N+]=[N-])C(F)(F)F + C | reverse of the exchange of groups with methane | -5.5 |
| CC + [N-]=[N+]=CC(F)(F)F ⇌ CC(=[N+]=[N-])C(F)(F)F + C | reverse of the exchange of groups with methane | -4.7 |
| CS(=O)c1nc(-c2ccccc2)cs1 + O ⇌ CSc1nc(-c2ccccc2)cs1 + OO | reverse of the oxidation of the sulfur atom with hydrogen peroxide | 47.6 |
| CSc1nc(-c2ccccc2[N+](=O)[O-])cs1 + O ⇌ CSc1nc(-c2ccccc2)cs1 + O[N+](=O)[O-] | reverse of the nitration of the aromatic ring with nitric acid | 26.2 |
| CC(=O)O + NCNC(=O)OCC(F)(F)F ⇌ CC(=O)NCNC(=O)OCC(F)(F)F + O | reverse of the hydrolysis of the C(=O)-N bond | -5.9 |
| CC(=O)NCNC(=O)O + OCC(F)(F)F ⇌ CC(=O)NCNC(=O)OCC(F)(F)F + O | reverse of the hydrolysis of the C(=O)-O bond | -1.6 |